Conformers, computed (gas phase, atoms numbered as in the SMILES, hydrogens last, machine-learned potential, ±0.1 kcal/mol)

C=C(C)C[C@H](C)OC(=O)COC(C)=O

| conformer | shape | ΔE (kcal/mol) |
| --- | --- | --- |
| 1 | C1-C2-C4-C5 117°; C2-C4-C5-C6 -66°; C4-C5-O7-C8 -83°; C5-O7-C8-O9 0°; O7-C8-C10-O11 173° | 0.00 |
| 2 | C1-C2-C4-C5 1°; C2-C4-C5-C6 -172°; C4-C5-O7-C8 -150°; C5-O7-C8-O9 -3°; O7-C8-C10-O11 -171° | 0.33 |
| 3 | C1-C2-C4-C5 116°; C2-C4-C5-C6 -66°; C4-C5-O7-C8 -82°; C5-O7-C8-O9 -6°; O7-C8-C10-O11 -16° | 0.36 |
| 4 | C1-C2-C4-C5 118°; C2-C4-C5-C6 -165°; C4-C5-O7-C8 -152°; C5-O7-C8-O9 -2°; O7-C8-C10-O11 -167° | 0.49 |
| 5 | C1-C2-C4-C5 -114°; C2-C4-C5-C6 43°; C4-C5-O7-C8 -87°; C5-O7-C8-O9 0°; O7-C8-C10-O11 -17° | 0.78 |

C=C(C)C[C@H](C)OC(=O)CS

| conformer | shape | ΔE (kcal/mol) |
| --- | --- | --- |
| 1 | C1-C2-C4-C5 -106°; C2-C4-C5-C6 180°; C4-C5-O7-C8 -99°; C5-O7-C8-O9 -7°; O7-C8-C10-S11 152° | 0.00 |
| 2 | C1-C2-C4-C5 6°; C2-C4-C5-C6 -173°; C4-C5-O7-C8 -152°; C5-O7-C8-O9 -3°; O7-C8-C10-S11 -76° | 0.79 |
| 3 | C1-C2-C4-C5 -125°; C2-C4-C5-C6 178°; C4-C5-O7-C8 -152°; C5-O7-C8-O9 1°; O7-C8-C10-S11 -148° | 0.85 |
| 4 | C1-C2-C4-C5 6°; C2-C4-C5-C6 -172°; C4-C5-O7-C8 -150°; C5-O7-C8-O9 1°; O7-C8-C10-S11 -152° | 1.38 |
| 5 | C1-C2-C4-C5 -112°; C2-C4-C5-C6 52°; C4-C5-O7-C8 -78°; C5-O7-C8-O9 -2°; O7-C8-C10-S11 156° | 1.52 |

C=CCC(=O)O[C@H](C)CC

| conformer | shape | ΔE (kcal/mol) |
| --- | --- | --- |
| 1 | C1-C2-C3-C4 -128°; C2-C3-C4-O5 -15°; C3-C4-O6-C7 179°; C4-O6-C7-C8 -81°; O6-C7-C9-C10 -62° | 0.00 |
| 2 | C1-C2-C3-C4 128°; C2-C3-C4-O5 12°; C3-C4-O6-C7 -179°; C4-O6-C7-C8 -83°; O6-C7-C9-C10 -64° | 0.00 |
| 3 | C1-C2-C3-C4 -116°; C2-C3-C4-O5 113°; C3-C4-O6-C7 176°; C4-O6-C7-C8 -82°; O6-C7-C9-C10 -64° | 0.14 |
| 4 | C1-C2-C3-C4 -118°; C2-C3-C4-O5 -87°; C3-C4-O6-C7 -176°; C4-O6-C7-C8 -86°; O6-C7-C9-C10 -63° | 0.19 |
| 5 | C1-C2-C3-C4 129°; C2-C3-C4-O5 12°; C3-C4-O6-C7 -179°; C4-O6-C7-C8 -82°; O6-C7-C9-C10 -176° | 0.60 |